Conformers, computed (isolated molecules, atoms numbered as in the SMILES, hydrogens last, machine-learned potential, ±0.1 kcal/mol):

O=C(O)C(=O)c1ccc(F)cc1

conformer: shape | energy above the lowest (kcal/mol)
- 1: O1-C2-O3-H13 -179°; O1-C2-C4-O5 179°; C2-C4-C6-C7 -1°; hydrogen bond O3-H···O5 1.92 Å | 0.00
- 2: O1-C2-O3-H13 -1°; O1-C2-C4-O5 131°; C2-C4-C6-C7 -4° | 2.92
- 3: O1-C2-O3-H13 0°; O1-C2-C4-O5 179°; C2-C4-C6-C7 -179° | 3.75

17
O=C(O)C(=O)c1ccc(F)cc1 conformer 1, 0.00 kcal/mol
O 1.8316 -0.2652 2.4091
C 0.9241 -1.0465 2.3483
O 0.6974 -1.9745 3.2713
C -0.1246 -1.1218 1.2102
O -0.9545 -2.0084 1.3252
C -0.1205 -0.1884 0.0714
C 0.7995 0.8560 -0.0739
C 0.7256 1.6992 -1.1743
C -0.2678 1.4838 -2.1114
F -0.3416 2.2961 -3.1697
C -1.1937 0.4572 -1.9990
C -1.1131 -0.3781 -0.9005
H -0.0840 -2.4692 2.9677
H 1.5647 1.0047 0.6696
H 1.4222 2.5124 -1.3098
H -1.9495 0.3310 -2.7590
H -1.8158 -1.1883 -0.7751

17
O=C(O)C(=O)c1ccc(F)cc1 conformer 2, 2.92 kcal/mol
O 2.3741 -1.6497 -0.8064
C 1.3907 -1.6430 -1.4989
O 1.0399 -2.6305 -2.3255
C 0.4159 -0.4654 -1.5873
O 0.0960 -0.0759 -2.6881
C -0.0519 0.1627 -0.3321
C 0.2977 -0.3192 0.9309
C -0.1999 0.2922 2.0741
C -1.0398 1.3809 1.9275
F -1.5195 1.9750 3.0258
C -1.4069 1.8830 0.6880
C -0.9072 1.2638 -0.4440
H 1.7232 -3.3100 -2.2531
H 0.9686 -1.1588 1.0274
H 0.0569 -0.0574 3.0623
H -2.0676 2.7346 0.6296
H -1.1702 1.6178 -1.4301

17
O=C(O)C(=O)c1ccc(F)cc1 conformer 3, 3.75 kcal/mol
O 1.2928 -2.1737 1.4706
C 0.5091 -2.5338 0.6310
O 0.2324 -3.8145 0.3812
C -0.3074 -1.6116 -0.2994
O -1.0425 -2.1412 -1.1014
C -0.1831 -0.1351 -0.1989
C -0.9827 0.6068 -1.0789
C -0.9477 1.9894 -1.0762
C -0.0994 2.6224 -0.1809
F -0.0581 3.9597 -0.1728
C 0.7040 1.9254 0.7009
C 0.6606 0.5369 0.6917
H 0.7757 -4.3284 0.9927
H -1.6292 0.0764 -1.7623
H -1.5554 2.5773 -1.7472
H 1.3491 2.4644 1.3781
H 1.2818 -0.0203 1.3717

O=C(O)[C@@H]1C[C@@](/C=N/O)(NO)[C@H](F)O1

- 1: O1-C2-O3-H15 180°; O1-C2-C4-C5 -65°; C5-C6-C7-N8 1°; C7-N8-O9-H20 179°; C5-C6-N10-O11 167°; hydrogen bond O3-H···O14 2.02 Å | 0.00
- 2: O1-C2-O3-H15 0°; O1-C2-C4-C5 107°; C5-C6-C7-N8 99°; C7-N8-O9-H20 -177°; C5-C6-N10-O11 171° | 0.54
- 3: O1-C2-O3-H15 -1°; O1-C2-C4-C5 108°; C5-C6-C7-N8 14°; C7-N8-O9-H20 178°; C5-C6-N10-O11 178° | 0.57
- 4: O1-C2-O3-H15 0°; O1-C2-C4-C5 114°; C5-C6-C7-N8 122°; C7-N8-O9-H20 179°; C5-C6-N10-O11 167° | 0.79
- 5: O1-C2-O3-H15 1°; O1-C2-C4-C5 -30°; C5-C6-C7-N8 120°; C7-N8-O9-H20 -179°; C5-C6-N10-O11 -56°; hydrogen bond O11-H···N8 2.27 Å | 0.88

O=C(O)[C@@H]1C[C@@](/C=N\O)(NO)[C@@H](F)O1

- 1: O1-C2-O3-H15 -1°; O1-C2-C4-C5 102°; C5-C6-C7-N8 70°; C7-N8-O9-H20 178°; C5-C6-N10-O11 175°; hydrogen bond N10-H···O9 2.14 Å | 0.00
- 2: O1-C2-O3-H15 -179°; O1-C2-C4-C5 -71°; C5-C6-C7-N8 -62°; C7-N8-O9-H20 179°; C5-C6-N10-O11 -78°; hydrogen bond O3-H···O14 1.95 Å | 1.34
- 3: O1-C2-O3-H15 -1°; O1-C2-C4-C5 104°; C5-C6-C7-N8 63°; C7-N8-O9-H20 -179°; C5-C6-N10-O11 174° | 1.48
- 4: O1-C2-O3-H15 0°; O1-C2-C4-C5 -65°; C5-C6-C7-N8 62°; C7-N8-O9-H20 -178°; C5-C6-N10-O11 173° | 1.83
- 5: O1-C2-O3-H15 -1°; O1-C2-C4-C5 93°; C5-C6-C7-N8 -179°; C7-N8-O9-H20 -179°; C5-C6-N10-O11 -71°; hydrogen bond N10-H···O9 2.13 Å | 1.96